## Geometry (computed, gas phase, Å, at the energy minimum)

29
C11H11N3O4
O 2.0021 -1.6044 -3.8943
N 1.6450 -0.1510 -0.7097
H 0.5531 3.0379 -0.7156
N 1.4138 -1.2748 -2.8799
H -0.5412 3.1902 1.6301
C 2.7317 -2.2974 -1.1121
H -3.0202 -0.9388 0.5107
H 3.1437 -0.4282 -2.0938
O -4.2474 0.9949 3.6256
C -1.3864 0.3618 -0.0352
C -2.4572 -0.0496 0.7464
C -2.1457 1.8872 2.1740
C -1.0780 2.2843 1.3845
C 1.4617 1.1991 -0.9865
C -0.6708 1.5244 0.2813
H 2.2610 1.6379 -1.5699
H -1.1251 -0.2046 -0.9196
C 2.7417 -2.6051 0.1812
O 0.2065 -1.1962 -2.7425
H 0.8878 -0.6049 -0.2236
C -2.8140 0.7181 1.8437
O -4.4998 -0.7584 2.3784
H 3.0613 -3.5830 0.5079
H 2.4508 -1.8909 0.9380
N -3.9395 0.2858 2.6783
C 2.3076 -0.9602 -1.6417
H -2.4613 2.4586 3.0325
H 3.0477 -3.0095 -1.8626
C 0.4710 1.9769 -0.5258

Structure: C=C[C@H](N/C=C\c1ccc([N+](=O)[O-])cc1)[N+](=O)[O-]

28
C12H12F3N
H -2.7250 1.5703 -2.2584
H 0.7708 -1.3244 -2.3626
C -1.0145 -0.4204 -1.7224
H 4.1953 1.5240 0.9669
H -2.4564 0.6133 2.5775
N 1.1347 -0.3201 -0.5821
C 3.3838 1.0053 0.4793
H -3.9368 2.4243 1.7599
H 0.6941 0.1757 0.1770
H 4.1214 -0.8972 0.9552
C 3.3414 -0.3236 0.4726
F 2.8690 -3.0357 1.0773
F 0.9357 -3.0660 0.1278
C 0.2815 -0.7440 -1.5909
C -2.5096 0.8358 1.5210
H -1.1407 -0.7227 0.9906
C 1.8270 -2.2728 0.7254
C -1.8058 0.3526 -0.7514
H -1.5001 -0.7076 -2.6445
H -4.0768 2.8841 -0.6698
H 2.6569 -1.6132 -1.0844
C -3.4242 2.1045 -0.3024
C -3.3458 1.8478 1.0627
C -2.6636 1.3635 -1.1979
H 2.6225 1.5969 -0.0077
C 2.2541 -1.1264 -0.1916
F 1.2630 -1.8156 1.8496
C -1.7521 0.0916 0.6233

Structure: C=C[C@H](N/C=C\c1ccccc1)C(F)(F)F